Calculated geometry and vibrations of C=C[C@H]1CNC1=O, C5H7NO (isolated molecules, Å, at the energy minimum)

Vibrational wavenumbers, cm⁻¹: 80, 86, 187, 262, 385, 448, 488, 633, 717, 766, 857, 924, 943, 991, 1004, 1015, 1075, 1162, 1179, 1188, 1222, 1296, 1304, 1328, 1401, 1467, 1534, 1695, 1857, 3063, 3101, 3120, 3145, 3153, 3243, 3633
Zero-point energy: 298.8 kJ/mol
Entropy at 298.15 K (vibrations below 60 cm^-1 counted as 60): 347.7 J/(mol K)
Rotational constants (GHz): 4.668, 2.136, 1.586

14
C=C[C@H]1CNC1=O C5H7NO
C -0.94 -2.16 -0.62
C -0.28 -1.00 -0.72
C -0.17 -0.02 0.39
C 1.24 0.61 0.63
N 0.65 1.90 0.26
C -0.61 1.43 0.04
O -1.64 1.95 -0.29
H -1.43 -2.45 0.30
H -1.00 -2.83 -1.46
H 0.20 -0.73 -1.65
H -0.64 -0.38 1.30
H 1.59 0.56 1.65
H 2.00 0.27 -0.06
H 1.02 2.84 0.23